# Conformers, computed (isolated molecules, atoms numbered as in the SMILES, hydrogens last, machine-learned potential, ±0.4 kJ/mol)

## CCO[C@@]1(O[C@@H]2CCC[C@@H]2SC)CCC[C@H]2C[C@H]21

{"conformer": "1", "shape": "C1-C2-O3-C4 -170°; C2-O3-C4-O5 65°; O3-C4-O5-C6 72°; C4-O5-C6-C7 -82°; C9-C10-S11-C12 -50°", "energy_above_the_lowest_kj_per_mol": 0.00}
{"conformer": "2", "shape": "C1-C2-O3-C4 -165°; C2-O3-C4-O5 75°; O3-C4-O5-C6 47°; C4-O5-C6-C7 -111°; C9-C10-S11-C12 76°", "energy_above_the_lowest_kj_per_mol": 5.55}
{"conformer": "3", "shape": "C1-C2-O3-C4 162°; C2-O3-C4-O5 -63°; O3-C4-O5-C6 -56°; C4-O5-C6-C7 -113°; C9-C10-S11-C12 -66°", "energy_above_the_lowest_kj_per_mol": 6.46}
{"conformer": "4", "shape": "C1-C2-O3-C4 -166°; C2-O3-C4-O5 66°; O3-C4-O5-C6 55°; C4-O5-C6-C7 -129°; C9-C10-S11-C12 -82°", "energy_above_the_lowest_kj_per_mol": 7.29}
{"conformer": "5", "shape": "C1-C2-O3-C4 108°; C2-O3-C4-O5 61°; O3-C4-O5-C6 70°; C4-O5-C6-C7 -84°; C9-C10-S11-C12 161°", "energy_above_the_lowest_kj_per_mol": 9.23}

## CCO[C@@]1(O[C@@H]2CCC[C@H]2SC)CCC[C@@H]2C[C@@H]21

{"conformer": "1", "shape": "C1-C2-O3-C4 166°; C2-O3-C4-O5 -62°; O3-C4-O5-C6 -60°; C4-O5-C6-C7 -96°; C9-C10-S11-C12 -73°", "energy_above_the_lowest_kj_per_mol": 0.00}
{"conformer": "2", "shape": "C1-C2-O3-C4 -162°; C2-O3-C4-O5 -177°; O3-C4-O5-C6 -62°; C4-O5-C6-C7 -154°; C9-C10-S11-C12 -63°", "energy_above_the_lowest_kj_per_mol": 11.25}
{"conformer": "3", "shape": "C1-C2-O3-C4 164°; C2-O3-C4-O5 170°; O3-C4-O5-C6 -63°; C4-O5-C6-C7 -155°; C9-C10-S11-C12 64°", "energy_above_the_lowest_kj_per_mol": 14.13}
{"conformer": "4", "shape": "C1-C2-O3-C4 -167°; C2-O3-C4-O5 65°; O3-C4-O5-C6 54°; C4-O5-C6-C7 -120°; C9-C10-S11-C12 56°", "energy_above_the_lowest_kj_per_mol": 20.71}

## CCO[C@@]1(O[C@@H]2CCC[C@H]2SC)CCC[C@H]2C[C@H]21

{"conformer": "1", "shape": "C1-C2-O3-C4 -153°; C2-O3-C4-O5 62°; O3-C4-O5-C6 55°; C4-O5-C6-C7 -137°; C9-C10-S11-C12 -174°", "energy_above_the_lowest_kj_per_mol": 0.00}
{"conformer": "2", "shape": "C1-C2-O3-C4 -165°; C2-O3-C4-O5 65°; O3-C4-O5-C6 53°; C4-O5-C6-C7 -136°; C9-C10-S11-C12 -74°", "energy_above_the_lowest_kj_per_mol": 0.75}
{"conformer": "3", "shape": "C1-C2-O3-C4 163°; C2-O3-C4-O5 -63°; O3-C4-O5-C6 -84°; C4-O5-C6-C7 -175°; C9-C10-S11-C12 -173°", "energy_above_the_lowest_kj_per_mol": 11.71}
{"conformer": "4", "shape": "C1-C2-O3-C4 107°; C2-O3-C4-O5 61°; O3-C4-O5-C6 69°; C4-O5-C6-C7 -75°; C9-C10-S11-C12 60°", "energy_above_the_lowest_kj_per_mol": 12.65}
{"conformer": "5", "shape": "C1-C2-O3-C4 -167°; C2-O3-C4-O5 69°; O3-C4-O5-C6 51°; C4-O5-C6-C7 -111°; C9-C10-S11-C12 -64°", "energy_above_the_lowest_kj_per_mol": 16.45}